Isomers (calculated, gas phase, 298.15 K)

C5H5FO3 (±0.8 kJ/mol):

| isomer | ΔH relative to the lowest isomer listed (kJ/mol) |
| --- | --- |
| O=C[C@@H]1C[C@@H](F)OC1=O | 0 |
| O=C[C@@H]1C[C@H](F)OC1=O | 4 |

C9H14FNO2 (±1 kJ/mol):

| isomer | ΔH relative to the lowest isomer listed (kJ/mol) |
| --- | --- |
| O=C(O)[C@@H]1[C@@H]2CNCC[C@@H]2C[C@@H]1F | 8 |
| O=C(O)[C@@H]1[C@@H]2CNCC[C@@H]2C[C@H]1F | 0 |
| O=C(O)[C@@H]1[C@@H]2CNCC[C@H]2C[C@@H]1F | 13 |
| O=C(O)[C@@H]1[C@H]2CNCC[C@@H]2C[C@@H]1F | 3 |

C4H6F3NOS2 (±2 kJ/mol):

| isomer | ΔH relative to the lowest isomer listed (kJ/mol) |
| --- | --- |
| NC(=O)CSSCC(F)(F)F | 0 |
| NCS[C@@H]1S[C@H]1OC(F)(F)F | 157 |

C11H10F3NO (±3 kJ/mol):

| isomer | ΔH relative to the lowest isomer listed (kJ/mol) |
| --- | --- |
| C=CCC(=O)Nc1cccc(C(F)(F)F)c1 | 44 |
| NC(=O)c1cccc(/C=C/CC(F)(F)F)c1 | 0 |

C7H9F4NO2 (±1 kJ/mol):

| isomer | ΔH relative to the lowest isomer listed (kJ/mol) |
| --- | --- |
| N[C@@]12CCCO[C@@H]1[C@]2(F)OC(F)(F)F | 0 |
| N[C@@]12CCCO[C@H]1[C@@]2(F)OC(F)(F)F | 144 |
| N[C@@]12CCCO[C@@H]1[C@@]2(F)OC(F)(F)F | 7 |
| N[C@@]12CCCO[C@H]1[C@]2(F)OC(F)(F)F | 144 |

C19H24N2S (±1.3 kJ/mol):

| isomer | ΔH relative to the lowest isomer listed (kJ/mol) |
| --- | --- |
| c1ccc2cc(NC[C@@H]3CC[C@H]4CCC[C@H]4SC3)ncc2c1 | 7 |
| c1ccc2cc(NC[C@@H]3CC[C@H]4CCC[C@@H]4SC3)ncc2c1 | 2 |
| c1ccc2cc(NC[C@@H]3CC[C@@H]4CCC[C@@H]4SC3)ncc2c1 | 0 |
| c1ccc2cc(NC[C@@H]3CC[C@@H]4CCC[C@H]4SC3)ncc2c1 | 4 |

C5H5F2NO3 (±0.9 kJ/mol):

| isomer | ΔH relative to the lowest isomer listed (kJ/mol) |
| --- | --- |
| O=C(O)[C@H]1NC(=O)[C@H]1C(F)F | 6 |
| O=C(O)[C@@H]1NC(=O)[C@H]1C(F)F | 0 |

C11H12N2O3 (±1.1 kJ/mol):

| isomer | ΔH relative to the lowest isomer listed (kJ/mol) |
| --- | --- |
| COC[C@@H]1C(=O)NC(=O)[C@H]1c1ccncc1 | 0 |
| COC[C@@H]1C(=O)NC(=O)[C@@H]1c1ccncc1 | 2 |